Geometry, computed (isolated molecules, Å, at the energy minimum)

42
C15H20N2O4Si
C -1.517 4.360 0.422
O 0.531 -0.090 -0.571
H 0.270 -2.217 -2.157
H -0.681 4.471 1.088
H -3.894 3.168 -1.467
H 2.047 0.906 -1.423
H -1.503 0.675 3.430
H -0.725 0.903 -2.587
C -2.167 3.237 -0.045
H -0.942 -1.626 4.214
H 1.556 1.537 0.189
O -2.447 0.899 -0.261
Si 1.382 -2.898 -0.058
H 0.803 1.506 -3.283
H -1.918 6.381 -0.039
C 0.451 -1.746 1.103
N -3.149 5.055 -0.967
H 0.628 -4.993 1.052
H 3.009 -1.264 -0.983
C -0.044 1.752 -2.637
H 2.139 -5.231 0.179
O -0.891 1.709 1.170
C 1.208 1.143 -0.763
C 0.144 -0.442 0.698
C 0.418 -3.160 -1.632
H 2.152 -4.432 1.748
C -0.571 0.408 1.540
C 1.591 -4.537 0.818
C 3.076 -2.202 -0.433
H 0.946 -3.847 -2.296
C -3.170 3.732 -0.905
C 0.044 -2.153 2.377
C -0.642 -1.296 3.230
C -0.952 -0.013 2.804
H 3.650 -2.906 -1.040
O 0.407 2.113 -1.340
H -0.567 2.617 -3.035
H -0.564 -3.585 -1.420
H 0.273 -3.156 2.712
N -2.134 5.408 -0.151
C -1.882 1.835 0.235
H 3.636 -2.019 0.485
SMILES: COCOc1c(OC(=O)c2cn[nH]c2)cccc1[Si](C)(C)C

42
C12H19F2N4O4P
H 0.973 -1.149 -3.054
N 3.561 -2.580 1.703
H -3.004 2.586 1.368
O 1.922 -0.662 -0.775
H 0.972 0.522 2.706
H -2.343 -1.548 0.583
P -1.353 0.959 2.049
H -1.133 -2.386 -2.866
H 0.404 -0.841 1.072
C 2.680 -1.255 0.163
H -2.200 3.041 2.876
C -0.284 -0.839 0.222
N 3.844 -0.704 0.487
N -0.395 2.603 -0.976
C 0.026 1.611 -0.295
O 0.676 3.460 -1.288
H 5.205 -1.396 1.836
C 0.616 -1.234 -0.970
C -1.322 -1.911 0.591
H -1.385 3.312 1.319
H -3.424 0.660 -1.904
H 0.717 -2.320 -0.970
C 0.301 1.380 2.739
C -2.387 0.398 -1.709
H 0.248 4.148 -1.802
C -0.923 0.583 0.230
O -2.220 0.669 -0.340
H -1.721 1.011 -2.317
H -1.329 -0.925 -3.839
C 2.490 -2.425 0.921
C -2.042 2.643 1.873
H 0.259 0.306 -2.411
N 4.314 -1.545 1.400
H 1.672 -3.121 0.957
O -2.212 -0.965 -1.969
C 0.214 -0.781 -2.361
H 1.080 1.516 -0.052
F -1.246 -2.991 -0.237
F -1.043 -2.392 1.837
C -1.133 -1.298 -2.829
H 0.152 1.632 3.789
H 0.771 2.229 2.243
SMILES: CP(C)[C@]1(/C=N/O)OCOCC[C@@H](Oc2cn[nH]n2)[C@@H]1C(F)F

42
C12H19F2N4O4P
C 1.739 -1.857 1.668
H -1.421 -0.208 -0.973
H 1.543 -2.495 0.806
N -3.083 -3.366 1.773
C -1.350 2.396 -1.801
H -1.117 1.668 -2.584
N -1.713 -2.220 0.397
H 0.878 1.580 -2.400
O 2.454 0.022 -2.561
C -3.459 -2.090 1.780
F 0.572 1.704 2.599
H 2.522 -2.321 2.269
C -2.604 -1.383 0.918
C -1.608 0.478 -0.145
O 1.590 1.631 -0.465
H -1.552 -4.230 0.749
C 1.037 2.281 -1.582
F -1.551 1.934 2.209
C -0.335 1.819 1.599
H 3.424 -1.484 -0.605
H -2.390 2.481 0.076
N -2.057 -3.387 0.948
C 0.891 -0.672 -1.081
H 4.517 -1.073 0.733
C -2.191 1.761 -0.716
O -0.150 2.963 -1.296
H 4.081 0.160 -0.456
O -2.675 -0.077 0.646
C 3.714 -0.702 0.095
N 1.501 -0.935 -2.175
C 1.033 0.401 -0.034
H -1.915 3.208 -2.259
H -3.154 1.493 -1.153
H -0.136 2.736 1.054
H -4.285 -1.741 2.370
H 0.846 -1.797 2.289
P 2.364 -0.183 1.217
H 1.787 3.020 -1.850
H 2.790 -0.362 -3.374
H -0.398 -0.270 1.415
C -0.327 0.573 0.724
H 0.187 -1.456 -0.824
SMILES: CP(C)[C@]1(/C=N\O)OCOCC[C@H](Oc2cn[nH]n2)[C@@H]1C(F)F

25
C7H15NOSi
H -0.354 -1.947 1.642
Si 0.490 0.375 1.435
H -2.312 -1.400 -4.523
C -0.801 -0.952 1.667
C -0.303 2.063 1.483
H -1.064 2.164 0.708
C 0.336 0.279 -1.361
C 1.312 0.129 -0.252
C -1.240 -0.442 -3.087
N -1.712 -1.549 -3.733
H 0.003 1.280 -1.617
C 1.806 0.239 2.753
H 2.107 0.873 -0.342
O -1.651 0.675 -3.344
H 1.378 0.381 3.746
H -1.310 -0.840 2.626
H 2.284 -0.741 2.735
H 2.582 0.993 2.614
C -0.225 -0.724 -2.043
H 1.775 -0.860 -0.269
H -1.554 -0.903 0.880
H -1.248 -2.432 -3.645
H 0.436 2.852 1.332
H -0.785 2.240 2.446
H 0.050 -1.755 -1.850
SMILES: C[Si](C)(C)C/C=C/C(N)=O